## Geometry (calculated, isolated molecules, Å, at the energy minimum)

23
C7H12N2O2
N 0.975 1.344 -1.114
H -2.672 0.400 0.368
H -1.216 2.527 1.868
H -0.022 2.930 0.637
H 1.446 -3.291 -0.898
C -1.811 0.139 1.001
H 1.144 -0.986 1.174
H -1.601 -0.922 0.883
C 0.862 -1.527 0.280
H -2.081 0.323 2.039
H 0.122 -1.307 -1.708
H 1.981 -3.332 0.860
O -0.004 -2.645 0.521
H -1.727 2.689 0.177
C -0.235 0.649 -0.686
H 1.126 2.293 -1.414
C 0.535 -0.689 -0.912
H -1.071 0.792 -1.389
C -0.917 2.344 0.838
C 1.684 0.209 -1.408
O 2.768 0.025 -1.890
C 1.344 -2.894 0.104
N -0.632 0.929 0.671

Structure: CN(C)[C@H]1NC(=O)[C@H]1[C@@H]1CO1

23
C7H12N2O2
C -2.320 0.264 -0.518
H 2.991 1.322 0.893
H 1.929 -1.422 1.440
C -1.180 -0.509 0.071
N 0.441 -1.454 -0.857
C -2.264 1.716 -0.660
C 0.245 -0.073 -0.335
H 2.210 1.574 -0.672
H -1.325 -0.628 1.143
C 2.395 0.846 0.117
O -2.092 0.859 -1.796
H 0.432 -0.868 2.205
H 1.943 -0.031 2.542
O -1.492 -2.807 -0.956
N 1.131 0.402 0.682
H -3.291 -0.210 -0.422
H -3.179 2.292 -0.659
C -0.860 -1.833 -0.645
H -1.368 2.236 -0.342
H 1.075 -1.813 -1.553
C 1.370 -0.537 1.767
H 2.983 0.016 -0.302
H 0.226 0.657 -1.143

Structure: CN(C)[C@H]1NC(=O)[C@@H]1[C@H]1CO1

23
C7H12N2O2
H -3.072 0.049 -0.207
H 1.325 1.109 0.102
H 0.466 1.674 -1.703
H -1.138 -0.555 0.748
H -0.446 0.564 -2.735
H -3.110 1.194 -1.551
C 0.918 0.182 0.501
H -1.096 2.168 -2.347
H -2.544 -0.459 -1.828
C 1.394 -1.075 -0.249
H 2.420 -0.337 3.643
H 2.791 -1.193 2.049
N 0.158 -1.268 -0.803
C -2.552 0.372 -1.107
H 0.633 0.998 2.515
N -1.214 0.828 -0.766
C -0.533 1.325 -1.951
H -0.213 -2.117 -1.200
C 1.050 0.144 1.991
O 2.425 -1.691 -0.315
O 0.738 -1.111 2.598
C 2.092 -0.635 2.656
C -0.491 -0.169 -0.040

Structure: CN(C)[C@H]1NC(=O)[C@@H]1[C@@H]1CO1

29
C12H14O2S
C 1.230 -1.517 1.198
C 2.138 2.063 -0.910
C -1.769 -0.478 -1.520
C -3.499 -0.128 0.126
C 3.441 2.084 -1.169
H 2.049 -1.411 1.901
H 0.623 -1.607 3.860
H 0.682 -1.698 -0.858
H -0.866 1.937 0.689
C -1.460 1.164 0.222
H 2.315 -2.266 -0.488
H -3.080 1.369 1.604
C -3.026 -0.779 -1.011
H 3.938 3.009 -1.423
C 1.573 -1.504 -0.257
H -4.473 -0.370 0.527
C 1.368 0.833 -0.550
O 0.252 0.732 -1.440
H 0.977 0.900 0.471
H -3.632 -1.529 -1.498
C -2.715 0.846 0.732
H 1.544 2.968 -0.948
H -0.849 -1.714 0.925
H -1.381 -0.980 -2.395
C -0.029 -1.634 1.630
C -0.979 0.482 -0.892
O 2.186 -0.281 -0.674
H 4.027 1.178 -1.139
S -0.585 -1.669 3.287

Structure: C=C[C@H](OC/C=C/S)Oc1ccccc1

29
C12H14O2S
H -2.401 -2.457 1.474
H 1.704 -0.872 0.785
H 0.034 0.060 -3.046
H -3.806 -2.839 -0.479
C 3.200 0.548 -1.908
C 3.041 0.014 -0.638
C -0.434 2.555 2.417
H -2.585 0.238 1.296
H 3.872 0.005 0.054
C 0.888 0.054 -2.384
H -0.380 3.240 3.252
C 2.113 0.565 -2.780
H -2.020 1.521 3.262
H 2.220 0.981 -3.772
H 0.743 1.726 0.562
C -0.747 -1.457 0.476
O -0.638 -0.457 1.455
O -0.514 -0.960 -0.819
S 0.796 2.890 1.220
C -2.090 -2.126 0.491
H -1.393 1.106 0.323
C 0.738 -0.483 -1.105
C 1.814 -0.501 -0.222
H -2.548 -2.010 -1.558
H 0.030 -2.180 0.740
C -1.368 1.597 2.403
C -2.856 -2.334 -0.575
H 4.153 0.952 -2.215
C -1.565 0.625 1.289

Structure: C=C[C@H](OC/C=C\S)Oc1ccccc1